Proton affinities, calculated (gas phase, 298.15 K, ±2 kJ/mol):

Nc1ccc(-c2cnc[nH]2)cc1

ion formed: atom | proton affinity (kJ/mol)
Nc1ccc(-c2c[nH+]c[nH]2)cc1: N | 982
[NH3+]c1ccc(-c2cnc[nH]2)cc1: N | 875

C=CC1C(=O)NC1c1ccc(C#N)cc1

C=CC1C(=[OH+])NC1c1ccc(C#N)cc1: O | 856
C=CC1C(=O)NC1c1ccc(C#[NH+])cc1: N | 813

CP(C)C(O)(O)CC#N

C[PH+](C)C(O)(O)CC#N: P | 917
CP(C)C(O)(O)CC#[NH+]: N | 811

C#Cc1ccncc1C(F)(F)F

C#Cc1cc[nH+]cc1C(F)(F)F: N | 898

C1CCC23CCC2NCSC3C1

C1CCC23CCC2[NH2+]CSC3C1: N | 940
C1CCC23CCC2NC[SH+]C3C1: S | 870